Calculated positions (Å), relaxed molecules. Atoms in the order of the SMILES, hydrogens last

**C=C/C=C/N[C@@H](C=C)CC**

atom x y z
C1 3.538 2.178 -1.051
C2 2.233 2.042 -1.331
C3 1.341 1.104 -0.684
C4 0.038 1.030 -1.017
N5 -0.894 0.136 -0.543
C6 -0.613 -0.792 0.528
C7 -0.523 -0.165 1.898
C8 -0.758 1.114 2.178
C9 -1.667 -1.901 0.522
C10 -1.619 -2.767 -0.727
H11 4.016 1.563 -0.300
H12 4.148 2.903 -1.566
H13 1.793 2.676 -2.094
H14 1.752 0.470 0.091
H15 -0.353 1.705 -1.769
H16 -1.855 0.416 -0.630
H17 0.355 -1.253 0.300
H18 -0.256 -0.849 2.697
H19 -1.002 1.824 1.400
H20 -0.693 1.482 3.191
H21 -2.650 -1.434 0.631
H22 -1.523 -2.517 1.410
H23 -0.657 -3.274 -0.806
H24 -1.753 -2.167 -1.625
H25 -2.398 -3.528 -0.704

Double bonds: C1=C2, C3=C4, C7=C8

**C=C(Cl)/C=C\[C@@H]1CO1**

atom x y z
C1 0.036 0.269 -2.150
C2 -1.137 0.383 -1.527
Cl3 -2.413 1.315 -2.259
C4 -1.514 -0.237 -0.256
C5 -0.731 -0.314 0.828
C6 0.611 0.269 0.981
C7 1.677 -0.479 1.658
O8 0.984 0.564 2.335
H9 0.807 -0.355 -1.723
H10 0.225 0.765 -3.089
H11 -2.515 -0.648 -0.211
H12 -1.109 -0.819 1.710
H13 0.902 1.029 0.267
H14 1.467 -1.478 2.021
H15 2.709 -0.264 1.413

Double bonds: C1=C2, C4=C5

**O=C(/C=C\Cl)OCCl**

atom x y z
O1 -0.049 -1.685 -0.856
C2 -0.054 -0.730 -0.125
C3 -0.034 -0.854 1.343
C4 -0.032 0.086 2.292
Cl5 -0.047 1.783 2.090
O6 -0.093 0.550 -0.568
C7 -0.087 0.698 -1.964
Cl8 1.568 0.660 -2.607
H9 -0.021 -1.881 1.676
H10 -0.016 -0.205 3.331
H11 -0.639 -0.101 -2.444
H12 -0.496 1.678 -2.170

Double bonds: O1=C2, C3=C4